Effects of one substituent, calculated (gas phase, 298.15 K, ±2 kJ/mol)

Bond dissociation enthalpy:

substituent	molecule	product	bond dissociation enthalpy (kJ/mol)
H	CNC(=O)CON=O	C[N]C(=O)CON=O + [H]	459.4
methyl	CCNC(=O)CON=O	CC[N]C(=O)CON=O + [H]	461.3
methoxy	COCNC(=O)CON=O	COC[N]C(=O)CON=O + [H]	466.0
carbamoyl	NC(=O)CNC(=O)CON=O	NC(=O)C[N]C(=O)CON=O + [H]	466.5
benzyl	O=NOCC(=O)NCCc1ccccc1	O=NOCC(=O)[N]CCc1ccccc1 + [H]	466.5
fluoro	O=NOCC(=O)NCF	O=NOCC(=O)[N]CF + [H]	469.4
chloro	O=NOCC(=O)NCCl	O=NOCC(=O)[N]CCl + [H]	472.2
acetamido	CC(=O)NCNC(=O)CON=O	CC(=O)NC[N]C(=O)CON=O + [H]	473.1

substituent	molecule	product	bond dissociation enthalpy (kJ/mol)
H	OCCCc1ccccc1	OCCCc1c[c]ccc1 + [H]	469.0
silyl	OCCCc1cccc([SiH3])c1	OCCCc1c[c]cc([SiH3])c1 + [H]	469.3
isopropyl	CC(C)c1cccc(CCCO)c1	CC(C)c1c[c]cc(CCCO)c1 + [H]	469.6
benzyl	OCCCc1cccc(Cc2ccccc2)c1	OCCCc1c[c]cc(Cc2ccccc2)c1 + [H]	469.6
aminomethyl	NCc1cccc(CCCO)c1	NCc1c[c]cc(CCCO)c1 + [H]	469.7
mercapto	OCCCc1cccc(S)c1	OCCCc1c[c]cc(S)c1 + [H]	470.1
methoxy	COc1cccc(CCCO)c1	COc1c[c]cc(CCCO)c1 + [H]	470.1
vinyl	C=Cc1cccc(CCCO)c1	C=Cc1c[c]cc(CCCO)c1 + [H]	470.6
bromo	OCCCc1cccc(Br)c1	OCCCc1c[c]cc(Br)c1 + [H]	470.9
2-furyl	OCCCc1cccc(-c2ccco2)c1	OCCCc1c[c]cc(-c2ccco2)c1 + [H]	470.9
formyl	O=Cc1cccc(CCCO)c1	O=Cc1c[c]cc(CCCO)c1 + [H]	471.4
fluoro	OCCCc1cccc(F)c1	OCCCc1c[c]cc(F)c1 + [H]	471.6
acetoxy	CC(=O)Oc1cccc(CCCO)c1	CC(=O)Oc1c[c]cc(CCCO)c1 + [H]	471.8
trifluoromethyl	OCCCc1cccc(C(F)(F)F)c1	OCCCc1c[c]cc(C(F)(F)F)c1 + [H]	473.0

Proton affinity:

substituent	molecule	product	proton affinity (kJ/mol)
cyano	N#Cc1cccc(C(=O)NC[N+](=O)[O-])c1	N#Cc1cccc(C(=[OH+])NC[N+](=O)[O-])c1	828.9
nitro	O=C(NC[N+](=O)[O-])c1cccc([N+](=O)[O-])c1	O=[N+]([O-])CNC(=[OH+])c1cccc([N+](=O)[O-])c1	830.4
formyl	O=Cc1cccc(C(=O)NC[N+](=O)[O-])c1	O=Cc1cccc(C(=[OH+])NC[N+](=O)[O-])c1	840.3
trifluoromethyl	O=C(NC[N+](=O)[O-])c1cccc(C(F)(F)F)c1	O=[N+]([O-])CNC(=[OH+])c1cccc(C(F)(F)F)c1	840.5
methylsulfonyl	CS(=O)(=O)c1cccc(C(=O)NC[N+](=O)[O-])c1	CS(=O)(=O)c1cccc(C(=[OH+])NC[N+](=O)[O-])c1	843.4
bromo	O=C(NC[N+](=O)[O-])c1cccc(Br)c1	O=[N+]([O-])CNC(=[OH+])c1cccc(Br)c1	844.0
carboxy	O=C(O)c1cccc(C(=O)NC[N+](=O)[O-])c1	O=C(O)c1cccc(C(=[OH+])NC[N+](=O)[O-])c1	845.4
fluoro	O=C(NC[N+](=O)[O-])c1cccc(F)c1	O=[N+]([O-])CNC(=[OH+])c1cccc(F)c1	848.3
chloro	O=C(NC[N+](=O)[O-])c1cccc(Cl)c1	O=[N+]([O-])CNC(=[OH+])c1cccc(Cl)c1	849.3
ethynyl	C#Cc1cccc(C(=O)NC[N+](=O)[O-])c1	C#Cc1cccc(C(=[OH+])NC[N+](=O)[O-])c1	851.8
methoxycarbonyl	COC(=O)c1cccc(C(=O)NC[N+](=O)[O-])c1	COC(=O)c1cccc(C(=[OH+])NC[N+](=O)[O-])c1	852.6
H	O=C(NC[N+](=O)[O-])c1ccccc1	O=[N+]([O-])CNC(=[OH+])c1ccccc1	856.9
hydroxy	O=C(NC[N+](=O)[O-])c1cccc(O)c1	O=[N+]([O-])CNC(=[OH+])c1cccc(O)c1	858.3
mercapto	O=C(NC[N+](=O)[O-])c1cccc(S)c1	O=[N+]([O-])CNC(=[OH+])c1cccc(S)c1	858.3
acetyl	CC(=O)c1cccc(C(=O)NC[N+](=O)[O-])c1	CC(=O)c1cccc(C(=[OH+])NC[N+](=O)[O-])c1	858.4
vinyl	C=Cc1cccc(C(=O)NC[N+](=O)[O-])c1	C=Cc1cccc(C(=[OH+])NC[N+](=O)[O-])c1	861.2
carbamoyl	NC(=O)c1cccc(C(=O)NC[N+](=O)[O-])c1	NC(=O)c1cccc(C(=[OH+])NC[N+](=O)[O-])c1	862.1
acetoxy	CC(=O)Oc1cccc(C(=O)NC[N+](=O)[O-])c1	CC(=O)Oc1cccc(C(=[OH+])NC[N+](=O)[O-])c1	862.7
methoxy	COc1cccc(C(=O)NC[N+](=O)[O-])c1	COc1cccc(C(=[OH+])NC[N+](=O)[O-])c1	864.8
methylthio	CSc1cccc(C(=O)NC[N+](=O)[O-])c1	CSc1cccc(C(=[OH+])NC[N+](=O)[O-])c1	865.3
ethyl	CCc1cccc(C(=O)NC[N+](=O)[O-])c1	CCc1cccc(C(=[OH+])NC[N+](=O)[O-])c1	866.0
cyclopropyl	O=C(NC[N+](=O)[O-])c1cccc(C2CC2)c1	O=[N+]([O-])CNC(=[OH+])c1cccc(C2CC2)c1	866.2
methyl	Cc1cccc(C(=O)NC[N+](=O)[O-])c1	Cc1cccc(C(=[OH+])NC[N+](=O)[O-])c1	868.5
amino	Nc1cccc(C(=O)NC[N+](=O)[O-])c1	Nc1cccc(C(=[OH+])NC[N+](=O)[O-])c1	870.8
isopropyl	CC(C)c1cccc(C(=O)NC[N+](=O)[O-])c1	CC(C)c1cccc(C(=[OH+])NC[N+](=O)[O-])c1	871.0
aminomethyl	NCc1cccc(C(=O)NC[N+](=O)[O-])c1	NCc1cccc(C(=[OH+])NC[N+](=O)[O-])c1	873.4
tert-butyl	CC(C)(C)c1cccc(C(=O)NC[N+](=O)[O-])c1	CC(C)(C)c1cccc(C(=[OH+])NC[N+](=O)[O-])c1	873.8
hydroxymethyl	O=C(NC[N+](=O)[O-])c1cccc(CO)c1	O=[N+]([O-])CNC(=[OH+])c1cccc(CO)c1	876.9
acetamido	CC(=O)Nc1cccc(C(=O)NC[N+](=O)[O-])c1	CC(=O)Nc1cccc(C(=[OH+])NC[N+](=O)[O-])c1	880.9
dimethylamino	CN(C)c1cccc(C(=O)NC[N+](=O)[O-])c1	CN(C)c1cccc(C(=[OH+])NC[N+](=O)[O-])c1	883.0